**Geometry and vibrations (computed, gas phase, Å, at the energy minimum)**

C1C[C@@H]2CSCN[C@@H]2CO1, C7H13NOS:

23
C7H13NOS
O -0.281 2.289 -0.193
H 0.827 -1.440 2.014
C -0.001 1.958 1.155
H 1.628 -1.011 -1.771
H 1.611 -0.412 0.823
C 0.815 -1.723 -1.635
N -0.450 -1.048 -1.776
H 0.905 -2.487 -2.404
C -0.733 -0.022 -0.772
H -0.258 2.835 1.745
H -0.125 1.571 -2.077
C -0.809 0.750 1.600
H 1.075 1.774 1.272
H -0.564 0.503 2.636
C -0.568 -0.462 0.694
H -1.866 1.019 1.568
H 1.158 1.043 -0.978
C 0.081 1.235 -1.064
H -1.193 -1.735 -1.766
C 0.786 -1.108 0.977
H -1.329 -1.219 0.903
H -1.778 0.264 -0.910
S 1.068 -2.575 -0.042

Harmonic vibrations (cm^-1): 118, 160, 193, 270, 300, 346, 358, 383, 415, 462, 513, 604, 615, 690, 761, 778, 808, 860, 887, 911, 960, 987, 1000, 1026, 1052, 1071, 1125, 1151, 1164, 1177, 1194, 1230, 1254, 1264, 1274, 1308, 1318, 1342, 1349, 1370, 1380, 1397, 1411, 1431, 1473, 1481, 1482, 1507, 1512, 1517, 2989, 2993, 3026, 3036, 3049, 3051, 3069, 3080, 3101, 3109, 3121, 3131, 3529
Zero-point energy: 531.9 kJ/mol
Entropy at 298.15 K (vibrations below 60 cm^-1 counted as 60): 380.4 J/(mol K)
Rotational constants (GHz): 2.137, 0.907, 0.741

C1C[C@@H]2CSCN[C@H]2N1, C6H12N2S:

21
C6H12N2S
H -1.174 -1.859 0.554
C -1.801 -0.047 -1.770
H -1.550 -1.045 -2.130
H 0.489 -0.892 -1.015
H -1.851 -0.871 1.851
C 0.299 0.143 -0.680
H -0.786 1.680 -1.400
H -0.541 1.091 1.021
C -0.239 0.078 0.744
H -2.480 0.415 -2.483
C -1.439 -0.840 0.843
H 3.004 -0.158 0.589
N 1.509 0.917 -0.506
C 1.025 -0.307 1.504
S -2.774 -0.225 -0.226
H 0.984 -0.064 2.564
N -0.584 0.723 -1.667
C 2.130 0.474 0.759
H 2.456 1.343 1.330
H 1.193 -1.382 1.414
H 2.130 0.828 -1.297

Harmonic vibrations (cm^-1): 76, 154, 184, 298, 318, 341, 360, 466, 528, 594, 618, 682, 751, 792, 813, 858, 879, 895, 945, 959, 1044, 1071, 1096, 1111, 1114, 1154, 1172, 1181, 1206, 1245, 1257, 1280, 1304, 1316, 1320, 1346, 1373, 1395, 1408, 1433, 1473, 1478, 1488, 1504, 1539, 2909, 3032, 3034, 3042, 3052, 3058, 3076, 3105, 3115, 3130, 3508, 3565
Zero-point energy: 487.1 kJ/mol
Entropy at 298.15 K (vibrations below 60 cm^-1 counted as 60): 371.5 J/(mol K)
Rotational constants (GHz): 2.802, 1.087, 0.832

C1C[C@@H]2CSCOC[C@@H]2[C@H](OC2CC2)C1, C12H20O2S:

35
C12H20O2S
H -1.416 -0.324 -3.488
H -0.952 2.551 2.336
H 0.651 2.577 -1.662
C -0.135 -0.162 0.313
H -1.939 0.733 1.000
H 0.658 1.920 2.049
H 0.725 -3.370 2.589
H 1.629 -0.105 1.620
H -1.230 2.998 -0.089
C -0.989 -0.111 2.726
H 0.223 3.783 0.500
H -0.103 0.117 3.324
H -1.054 0.822 -1.345
C -0.033 0.679 -0.965
H 0.837 -0.753 -4.426
C 0.635 -2.302 2.409
C 0.589 2.038 -0.717
S -1.121 -1.912 2.653
H 0.679 -2.541 -4.076
C 0.416 -1.530 -3.807
C 0.267 -1.203 -2.364
H 1.612 1.902 -0.356
C -0.957 -1.266 -3.228
H -1.636 -2.096 -3.101
H 1.942 -0.634 -0.037
O 0.744 0.051 -1.977
H -0.719 -1.051 0.072
H 1.194 -1.752 3.174
C -0.339 2.017 1.606
C 1.228 -0.685 0.781
C -0.918 0.619 1.380
O 1.172 -2.062 1.142
H -1.850 0.241 3.295
H 0.423 -1.996 -1.643
C -0.230 2.810 0.310

Harmonic vibrations (cm^-1): 45, 60, 95, 119, 142, 179, 197, 242, 271, 289, 310, 319, 330, 367, 405, 434, 452, 494, 509, 547, 581, 635, 711, 762, 764, 798, 828, 831, 846, 862, 914, 926, 946, 954, 974, 984, 991, 1004, 1014, 1042, 1062, 1070, 1078, 1106, 1119, 1133, 1137, 1147, 1177, 1192, 1201, 1205, 1217, 1250, 1254, 1263, 1280, 1283, 1311, 1328, 1337, 1341, 1349, 1352, 1375, 1384, 1385, 1399, 1402, 1424, 1435, 1460, 1462, 1469, 1491, 1496, 1507, 1510, 1512, 2971, 2997, 3000, 3009, 3016, 3026, 3031, 3034, 3064, 3072, 3084, 3094, 3097, 3116, 3128, 3137, 3148, 3156, 3238, 3252
Zero-point energy: 811.9 kJ/mol
Entropy at 298.15 K (vibrations below 60 cm^-1 counted as 60): 488.3 J/(mol K)
Rotational constants (GHz): 0.705, 0.424, 0.314

C1C[C@@H]2CSCOC[C@H]2[C@H](OC2CC2)C1, C12H20O2S:

35
C12H20O2S
C -0.628 2.943 0.711
H 0.360 3.405 0.669
C 2.305 -2.844 -0.565
S -1.459 3.365 -0.837
H 0.797 3.689 -1.507
H -0.956 -2.416 1.403
H -1.198 0.551 -0.807
C -1.496 -0.505 2.253
C 1.654 -3.355 -1.832
H 0.361 1.338 1.679
C -1.178 -1.403 1.064
H 0.254 -3.592 -0.134
H -1.179 3.446 1.506
H 1.344 0.243 -1.582
H 0.910 -0.905 0.824
O 0.327 1.828 -2.242
H 1.553 1.692 -0.580
C -0.282 0.569 -0.211
C -0.517 1.446 1.027
H 1.676 -4.415 -2.032
H -2.368 -0.888 2.784
H -2.046 -1.464 0.402
H -0.661 -0.527 2.960
C -0.018 -0.868 0.235
H -0.327 3.603 -2.890
H 2.772 -3.554 0.100
C 0.825 1.086 -1.136
H -1.901 1.572 2.675
H 2.781 -1.876 -0.623
O 0.159 -1.655 -0.939
C -0.043 3.141 -1.948
H 1.703 -2.713 -2.697
C -1.724 0.933 1.807
C 0.811 -2.864 -0.711
H -2.612 0.996 1.171

Harmonic vibrations (cm^-1): 35, 47, 76, 101, 121, 174, 202, 239, 267, 288, 300, 327, 359, 394, 406, 417, 436, 483, 520, 545, 562, 619, 705, 730, 763, 810, 825, 830, 854, 865, 894, 916, 949, 953, 974, 992, 994, 1011, 1042, 1057, 1069, 1082, 1091, 1109, 1112, 1131, 1135, 1156, 1160, 1184, 1200, 1207, 1228, 1246, 1251, 1258, 1269, 1283, 1300, 1324, 1336, 1344, 1348, 1349, 1382, 1384, 1388, 1394, 1396, 1416, 1420, 1460, 1464, 1471, 1491, 1494, 1504, 1506, 1510, 2966, 2975, 2982, 2996, 3017, 3021, 3033, 3043, 3052, 3069, 3079, 3086, 3096, 3128, 3129, 3137, 3144, 3156, 3235, 3252
Zero-point energy: 810.7 kJ/mol
Entropy at 298.15 K (vibrations below 60 cm^-1 counted as 60): 493.3 J/(mol K)
Rotational constants (GHz): 0.848, 0.363, 0.276

C1C[C@@H]2CSN[C@H]2CN1, C6H12N2S:

21
C6H12N2S
H -0.534 2.875 -0.798
H 0.911 1.184 0.032
H 0.863 -2.401 -0.847
C -0.827 1.851 -1.018
H 0.587 -2.522 1.477
C 0.005 -0.432 -0.991
S -0.332 1.385 -2.729
C -0.115 0.832 -0.139
N 0.135 -1.756 0.999
C -0.744 0.515 1.208
H -0.397 -0.894 2.810
C 0.814 -1.484 -0.263
H 1.842 -1.110 -0.121
C 0.070 -0.590 1.874
H -1.909 1.759 -0.935
H -1.770 0.171 1.064
H -0.996 -0.827 -1.183
N 0.568 -0.025 -2.275
H 1.070 -0.195 2.112
H -0.769 1.397 1.849
H 1.530 0.265 -2.126

Harmonic vibrations (cm^-1): 120, 165, 232, 307, 335, 362, 399, 465, 490, 561, 600, 707, 735, 790, 800, 898, 909, 931, 956, 978, 1026, 1060, 1093, 1119, 1127, 1146, 1173, 1183, 1191, 1226, 1253, 1277, 1302, 1324, 1344, 1359, 1388, 1394, 1415, 1432, 1485, 1489, 1498, 1506, 1512, 2924, 2938, 2992, 3040, 3049, 3063, 3088, 3092, 3100, 3124, 3464, 3551
Zero-point energy: 487.4 kJ/mol
Entropy at 298.15 K (vibrations below 60 cm^-1 counted as 60): 364.3 J/(mol K)
Rotational constants (GHz): 2.999, 1.035, 0.813

C1C[C@@H]2CSS[C@H]2C1, C6H10S2:

18
C6H10S2
H -1.815 -0.596 2.191
H -0.575 1.850 0.113
C -0.865 0.937 -0.410
C 1.078 -0.345 -1.292
H 1.490 0.404 0.700
C -0.535 -0.274 0.458
H 0.819 -1.311 -1.728
C -0.814 -0.246 1.948
C 0.962 -0.426 0.222
H -0.668 0.751 2.359
H -1.007 -1.162 0.029
H 2.079 -0.084 -1.627
H 0.489 1.660 -1.970
H -0.581 0.387 -2.513
S 1.428 -1.951 1.058
S 0.423 -1.337 2.781
H -1.923 1.016 -0.650
C 0.017 0.727 -1.669

Harmonic vibrations (cm^-1): 70, 90, 171, 279, 324, 374, 438, 495, 547, 618, 702, 765, 792, 881, 892, 906, 966, 987, 1016, 1075, 1088, 1125, 1139, 1172, 1217, 1234, 1270, 1275, 1282, 1323, 1326, 1346, 1352, 1394, 1492, 1495, 1502, 1520, 3025, 3037, 3050, 3058, 3064, 3072, 3102, 3114, 3126, 3129
Zero-point energy: 399.1 kJ/mol
Entropy at 298.15 K (vibrations below 60 cm^-1 counted as 60): 370.9 J/(mol K)
Rotational constants (GHz): 2.791, 1.192, 0.880